## Electron affinities of radicals (computed, isolated molecules, 298.15 K, machine-learned potential, ±0.6 kcal/mol)

radical: anion | electron affinity (kcal/mol)
CN(C)[C]1CC(S(C)(=O)=O)CCC1=O: CN(C)[C-]1CC(S(C)(=O)=O)CCC1=O | 40.0
CN(C)C1C[C](S(C)(=O)=O)CCC1=O: CN(C)C1C[C-](S(C)(=O)=O)CCC1=O | 47.8
CN(C)C1CC(S(C)(=O)=O)C[CH]C1=O: CN(C)C1CC(S(C)(=O)=O)C[CH-]C1=O | 50.4
[CH2]S(=O)(=O)C1CCC(=O)C(N(C)C)C1: [CH2-]S(=O)(=O)C1CCC(=O)C(N(C)C)C1 | 57.9
FC(F)(F)[N]c1onc2c1CC1CCCC21: FC(F)(F)[N-]c1onc2c1CC1CCCC21 | 68.9